Conformers (calculated, gas phase, atoms numbered as in the SMILES, hydrogens last, ±0.1 kcal/mol)

**C=C[C@@H](F)C[C@@H](C=C)[S@@](C)=O**

conformer,shape,relative energy (kcal/mol)
1,C1-C2-C3-F4 124°; C2-C3-C5-C6 -176°; C3-C5-C6-C7 174°; C5-C6-C7-C8 -120°; C5-C6-S9-C10 -179°,0.00
2,C1-C2-C3-F4 123°; C2-C3-C5-C6 65°; C3-C5-C6-C7 65°; C5-C6-C7-C8 -123°; C5-C6-S9-C10 177°,0.29
3,C1-C2-C3-F4 122°; C2-C3-C5-C6 67°; C3-C5-C6-C7 77°; C5-C6-C7-C8 6°; C5-C6-S9-C10 -59°,0.95
4,C1-C2-C3-F4 -4°; C2-C3-C5-C6 174°; C3-C5-C6-C7 149°; C5-C6-C7-C8 -145°; C5-C6-S9-C10 -75°,1.23
5,C1-C2-C3-F4 4°; C2-C3-C5-C6 -58°; C3-C5-C6-C7 92°; C5-C6-C7-C8 -122°; C5-C6-S9-C10 179°,1.54

**C=C[C@@H](F)C[C@@H](C=C)[S@](C)=O**

conformer,shape,relative energy (kcal/mol)
1,C1-C2-C3-F4 127°; C2-C3-C5-C6 -179°; C3-C5-C6-C7 157°; C5-C6-C7-C8 -126°; C5-C6-S9-C10 162°,0.00
2,C1-C2-C3-F4 122°; C2-C3-C5-C6 174°; C3-C5-C6-C7 70°; C5-C6-C7-C8 -135°; C5-C6-S9-C10 163°,0.89
3,C1-C2-C3-F4 121°; C2-C3-C5-C6 64°; C3-C5-C6-C7 65°; C5-C6-C7-C8 37°; C5-C6-S9-C10 173°,1.04
4,C1-C2-C3-F4 -8°; C2-C3-C5-C6 61°; C3-C5-C6-C7 62°; C5-C6-C7-C8 -126°; C5-C6-S9-C10 167°,1.05